Geometry, calculated (isolated molecules, Å, at the energy minimum)

CC(=O)NC[C@@H](N)CCc1ccccc1, C12H18N2O:

33
CC(=O)NC[C@@H](N)CCc1ccccc1
H -1.6979 -1.7143 1.0579
C -0.1001 1.1612 2.1573
H 0.2726 -0.9311 2.5102
H -2.1230 -3.8194 -2.7806
C -0.4128 3.6254 -0.7234
C 1.7789 3.8521 0.2371
H 0.5790 -2.2295 -2.1017
H 0.2985 1.4282 3.1375
C -1.0807 -4.0783 -2.6045
C 0.4880 -0.1883 1.7359
O -1.1638 -4.0401 -0.2176
H -0.4721 -3.6671 -3.4071
H -1.0032 -5.1621 -2.6073
H -1.8812 -1.0817 -0.4119
H 0.5856 -2.7223 0.7850
H -1.6908 2.1640 0.2040
C -0.7202 2.6434 0.2133
H -1.1501 3.9173 -1.4584
C -0.0577 -0.7001 0.4089
C 1.4667 2.8705 1.1711
H 1.5763 -0.1059 1.6674
H 1.7627 -1.7478 -0.1065
N 0.2165 -2.5570 -1.2260
C 0.2144 2.2542 1.1730
N -1.5019 -0.8860 0.5056
C 0.7000 -1.9681 0.0060
H 1.0765 4.9991 -1.4383
H 2.2013 2.5824 1.9134
C -0.6866 -3.5726 -1.2382
H 0.1146 0.0621 -0.3565
C 0.8380 4.2329 -0.7143
H 2.7520 4.3229 0.2551
H -1.1794 1.0561 2.2535

Rotational constants (GHz): 1.262, 0.253, 0.238

C=C[C@@H](OC/C=C/c1ccc(C#N)cc1)P(C)C, C15H18NOP:

36
C=C[C@@H](OC/C=C/c1ccc(C#N)cc1)P(C)C
H -2.0357 -1.3818 -0.6307
H -4.4509 3.0153 -0.4134
H 4.6940 -3.1660 2.5196
H 2.3429 -0.3600 4.7417
C -0.2382 -0.8487 0.3917
H -2.2029 4.3745 -1.7162
O -1.4077 0.5118 -1.1342
C -2.1986 0.6307 -2.3020
H 0.5184 0.7459 -2.7099
H -4.6832 1.2878 -0.6682
C 0.9510 -1.4581 0.4325
H -0.5909 -1.3256 -1.6594
C 4.5098 -1.9053 4.8619
C 3.6109 -1.7827 3.7521
N 5.2349 -2.0066 5.7597
P -3.1524 2.2340 -2.2988
C -3.9381 2.0830 -0.6472
C 3.8379 -2.5108 2.5851
H -1.0976 3.4461 -2.7306
H 0.4605 0.5711 -4.5553
H 0.7971 -0.1392 2.8455
H -0.6374 -0.3364 1.2592
C -1.3926 0.5369 -3.5635
C 1.6383 -0.8127 2.7677
H -3.2013 1.8697 0.1259
C -1.7844 3.3835 -1.8881
C 1.8466 -1.5431 1.5911
C 2.5069 -0.9286 3.8381
H 3.1375 -2.9488 0.6130
C -1.1004 -0.8403 -0.8223
H -1.2398 3.0584 -1.0028
C 2.9606 -2.3841 1.5186
H -1.9670 0.4253 -4.4759
H -2.9663 -0.1570 -2.3084
H 1.3022 -1.9604 -0.4634
C -0.0641 0.6223 -3.6128

Rotational constants (GHz): 0.985, 0.114, 0.108